**Effects of one substituent, computed (isolated molecules, 298.15 K, ±0.02 eV)**

Bond dissociation enthalpy:

| substituent | molecule | product | bond dissociation enthalpy (eV) |
| --- | --- | --- | --- |
| benzyl | C=C(C)C(N)(O)CCc1ccccc1 | C=C(C)C(N)([O])CCc1ccccc1 + [H] | 4.520 |
| H | C=C(C)C(C)(N)O | C=C(C)C(C)(N)[O] + [H] | 4.546 |
| 4-cyanophenyl | C=C(C)C(N)(O)Cc1ccc(C#N)cc1 | C=C(C)C(N)([O])Cc1ccc(C#N)cc1 + [H] | 4.558 |
| phenyl | C=C(C)C(N)(O)Cc1ccccc1 | C=C(C)C(N)([O])Cc1ccccc1 + [H] | 4.576 |
| acetyl | C=C(C)C(N)(O)CC(C)=O | C=C(C)C(N)([O])CC(C)=O + [H] | 4.613 |

Oxidation of the C(=O)-H group with hydrogen peroxide with OO:

| substituent | molecule | product | reaction enthalpy (eV) |
| --- | --- | --- | --- |
| H | CN(C=O)CS | CN(CS)C(=O)O + O | -3.569 |
| 4-methylphenyl | Cc1ccc(CN(C=O)CS)cc1 | Cc1ccc(CN(CS)C(=O)O)cc1 + O | -3.561 |
| propynyl | CC#CCN(C=O)CS | CC#CCN(CS)C(=O)O + O | -3.557 |
| bromo | O=CN(CS)CBr | O=C(O)N(CS)CBr + O | -3.557 |
| acetoxy | CC(=O)OCN(C=O)CS | CC(=O)OCN(CS)C(=O)O + O | -3.455 |

Proton affinity:

| substituent | molecule | product | proton affinity (eV) |
| --- | --- | --- | --- |
| nitro | COC1CN([N+](=O)[O-])CCO1 | COC1CN([N+](=O)[O-])CC[OH+]1 | 8.101 |
| amino | COC1CN(N)CCO1 | COC1CN(N)CC[OH+]1 | 8.533 |
| methylthio | COC1CN(SC)CCO1 | COC1CN(SC)CC[OH+]1 | 8.626 |
| cyclopropyl | COC1CN(C2CC2)CCO1 | COC1CN(C2CC2)CC[OH+]1 | 8.763 |
| isopropyl | COC1CN(C(C)C)CCO1 | COC1CN(C(C)C)CC[OH+]1 | 8.813 |